Computed heats of reaction (isolated molecules, 298.15 K, ±1.7 to 4 kJ/mol)

{"reaction": "O=CN1CCC(F)CC1 + chlorine, ClCl = O=CN1CCC(F)CC1Cl + hydrogen chloride, Cl", "type": "chlorination of a saturated carbon", "delta_h_kj_per_mol": -130}
{"reaction": "O=CN1CCC(F)CC1 + chlorine, ClCl = O=CN1CCC(F)C(Cl)C1 + hydrogen chloride, Cl", "type": "chlorination of a saturated carbon", "delta_h_kj_per_mol": -119}
{"reaction": "O=CN1CCC(F)CC1 + hydrogen peroxide, OO = O=C(O)N1CCC(F)CC1 + water, O", "type": "oxidation of the C(=O)-H group with hydrogen peroxide", "delta_h_kj_per_mol": -344}
{"reaction": "C=CCCC(CO)c1ccc(N)cc1 + hydrogen chloride, Cl = Nc1ccc(C(CO)CCCCCl)cc1", "type": "addition of hydrogen chloride to the C=C bond", "delta_h_kj_per_mol": -57}
{"reaction": "C=CCCC(CO)c1ccc(N)cc1 + methane, C = C=CCCCc1ccc(N)cc1 + ethanol, CCO", "type": "exchange of groups with methane", "delta_h_kj_per_mol": 21}
{"reaction": "C=CCCC(CO)c1ccc(N)cc1 + bromine, BrBr = Nc1ccc(C(CO)CCC(Br)CBr)cc1", "type": "addition of bromine to the C=C bond", "delta_h_kj_per_mol": -127}
{"reaction": "C=CCCC(CO)c1ccc(N)cc1 + nitric acid, O[N+](=O)[O-] = C=CCCC(CO)c1ccc(N)cc1[N+](=O)[O-] + water, O", "type": "nitration of the aromatic ring with nitric acid", "delta_h_kj_per_mol": -111}
{"reaction": "C=CCCC(CO)c1ccc(N)cc1 + chlorine, ClCl = C=CCCC(CO)c1ccc(N)cc1Cl + hydrogen chloride, Cl", "type": "chlorination of the aromatic ring", "delta_h_kj_per_mol": -120}
{"reaction": "C=CCCC(CO)c1ccc(N)cc1 + chlorine, ClCl = C=CCCC(Cl)(CO)c1ccc(N)cc1 + hydrogen chloride, Cl", "type": "chlorination of a saturated carbon", "delta_h_kj_per_mol": -128}
{"reaction": "C=CCCC(CO)c1ccc(N)cc1 + 1,3-butadiene, C=CC=C = Nc1ccc(C(CO)CCC2CC=CCC2)cc1", "type": "Diels-Alder reaction with 1,3-butadiene", "delta_h_kj_per_mol": -166}
{"reaction": "C=CCCC(CO)c1ccc(N)cc1 + hydrogen bromide, Br = Nc1ccc(C(CO)CCCCBr)cc1", "type": "addition of hydrogen bromide to the C=C bond", "delta_h_kj_per_mol": -71}
{"reaction": "O=C(CCc1ccccc1)NCF + methane, C = CCCc1ccccc1 + O=CNCF", "type": "exchange of groups with methane", "delta_h_kj_per_mol": 37}
{"reaction": "O=C(CCc1ccccc1)NCF + chlorine, ClCl = O=C(CCc1ccc(Cl)cc1)NCF + hydrogen chloride, Cl", "type": "chlorination of the aromatic ring", "delta_h_kj_per_mol": -122}
{"reaction": "O=C(CCc1ccccc1)NCF + chlorine, ClCl = O=C(CC(Cl)c1ccccc1)NCF + hydrogen chloride, Cl", "type": "chlorination of a saturated carbon", "delta_h_kj_per_mol": -121}
{"reaction": "O=C(CCc1ccccc1)NCF + nitric acid, O[N+](=O)[O-] = O=C(CCc1cccc([N+](=O)[O-])c1)NCF + water, O", "type": "nitration of the aromatic ring with nitric acid", "delta_h_kj_per_mol": -132}
{"reaction": "O=C(CCc1ccccc1)NCF + nitric acid, O[N+](=O)[O-] = O=C(CCc1ccccc1[N+](=O)[O-])NCF + water, O", "type": "nitration of the aromatic ring with nitric acid", "delta_h_kj_per_mol": -127}
{"reaction": "O=C(CCc1ccccc1)NCF + chlorine, ClCl = O=C(CCc1ccccc1Cl)NCF + hydrogen chloride, Cl", "type": "chlorination of the aromatic ring", "delta_h_kj_per_mol": -126}
{"reaction": "O=C(CCc1ccccc1)NCF + methane, C = CC(=O)NCF + ethylbenzene, CCc1ccccc1", "type": "exchange of groups with methane", "delta_h_kj_per_mol": 11}
{"reaction": "O=C(CCc1ccccc1)NCF + chlorine, ClCl = O=C(CCc1ccccc1)NC(F)Cl + hydrogen chloride, Cl", "type": "chlorination of a saturated carbon", "delta_h_kj_per_mol": -129}
{"reaction": "O=CCO[SiH3] + methane, C = acetaldehyde, CC=O + CO[SiH3]", "type": "exchange of groups with methane", "delta_h_kj_per_mol": 14}
{"reaction": "O=CCO[SiH3] + hydrogen peroxide, OO = O=C(O)CO[SiH3] + water, O", "type": "oxidation of the C(=O)-H group with hydrogen peroxide", "delta_h_kj_per_mol": -364}
{"reaction": "O=CCO[SiH3] + hydroxylamine, NO = ON=CCO[SiH3] + water, O", "type": "oxime formation", "delta_h_kj_per_mol": -52}
{"reaction": "O=CCO[SiH3] + methanol, CO = COC(O)CO[SiH3]", "type": "addition of methanol to the carbonyl group", "delta_h_kj_per_mol": -61}
{"reaction": "O=CCO[SiH3] + chlorine, ClCl = O=CC(Cl)O[SiH3] + hydrogen chloride, Cl", "type": "chlorination of a saturated carbon", "delta_h_kj_per_mol": -128}
{"reaction": "O=CCO[SiH3] + hydrogen, [H][H] = OCCO[SiH3]", "type": "hydrogenation of the C=O bond", "delta_h_kj_per_mol": -83}
{"reaction": "O=CCO[SiH3] + methane, C = formaldehyde, C=O + CCO[SiH3]", "type": "exchange of groups with methane", "delta_h_kj_per_mol": 35}
{"reaction": "O=CCO[SiH3] + water, O = OC(O)CO[SiH3]", "type": "hydration of the carbonyl group", "delta_h_kj_per_mol": -41}
{"reaction": "CC(O)C(F)(F)F + methane, C = 2-propanol, CC(C)O + fluoroform, FC(F)F", "type": "exchange of groups with methane", "delta_h_kj_per_mol": 31}
{"reaction": "CC(O)C(F)(F)F = CC(=O)C(F)(F)F + hydrogen, [H][H]", "type": "loss of hydrogen from the alcohol", "delta_h_kj_per_mol": 94}
{"reaction": "CC(O)C(F)(F)F = C=CC(F)(F)F + water, O", "type": "loss of water", "delta_h_kj_per_mol": 58}
{"reaction": "CC(O)C(F)(F)F + chlorine, ClCl = OC(CCl)C(F)(F)F + hydrogen chloride, Cl", "type": "chlorination of a saturated carbon", "delta_h_kj_per_mol": -106}
{"reaction": "CC(O)C(F)(F)F + chlorine, ClCl = CC(O)(Cl)C(F)(F)F + hydrogen chloride, Cl", "type": "chlorination of a saturated carbon", "delta_h_kj_per_mol": -126}
{"reaction": "CC(O)C(F)(F)F + methane, C = ethane, CC + OCC(F)(F)F", "type": "exchange of groups with methane", "delta_h_kj_per_mol": 30}
{"reaction": "COCC(=O)CC(C)=O + hydrogen cyanide, C#N = COCC(O)(C#N)CC(C)=O", "type": "addition of hydrogen cyanide to the carbonyl group", "delta_h_kj_per_mol": -57}
{"reaction": "COCC(=O)CC(C)=O + methanol, CO = COCC(O)(CC(C)=O)OC", "type": "addition of methanol to the carbonyl group", "delta_h_kj_per_mol": -47}
{"reaction": "COCC(=O)CC(C)=O + methylamine, CN = CN=C(COC)CC(C)=O + water, O", "type": "imine formation with methylamine", "delta_h_kj_per_mol": -5}
{"reaction": "COCC(=O)CC(C)=O + water, O = COCC(=O)CC(C)(O)O", "type": "hydration of the carbonyl group", "delta_h_kj_per_mol": -30}
{"reaction": "COCC(=O)CC(C)=O + hydrogen, [H][H] = COCC(O)CC(C)=O", "type": "hydrogenation of the C=O bond", "delta_h_kj_per_mol": -76}
{"reaction": "COCC(=O)CC(C)=O + methanol, CO = COCC(=O)CC(C)(O)OC", "type": "addition of methanol to the carbonyl group", "delta_h_kj_per_mol": -45}
{"reaction": "COCC(=O)CC(C)=O + water, O = COCC(O)(O)CC(C)=O", "type": "hydration of the carbonyl group", "delta_h_kj_per_mol": -37}
{"reaction": "COCC(=O)CC(C)=O + methane, C = CC(=O)CC=O + CCOC", "type": "exchange of groups with methane", "delta_h_kj_per_mol": 39}
{"reaction": "CCC1COCOC1 + methane, C = ethane, CC + CC1COCOC1", "type": "exchange of groups with methane", "delta_h_kj_per_mol": 8}
{"reaction": "CCC1COCOC1 + chlorine, ClCl = CC(Cl)C1COCOC1 + hydrogen chloride, Cl", "type": "chlorination of a saturated carbon", "delta_h_kj_per_mol": -128}
{"reaction": "CCC1COCOC1 + chlorine, ClCl = CCC1(Cl)COCOC1 + hydrogen chloride, Cl", "type": "chlorination of a saturated carbon", "delta_h_kj_per_mol": -137}
{"reaction": "CC(=O)OCC(C)OC(=O)CS(C)=O + methane, C = ethane, CC + CC(COC=O)OC(=O)CS(C)=O", "type": "exchange of groups with methane", "delta_h_kj_per_mol": 45}
{"reaction": "CC(=O)OCC(C)OC(=O)CS(C)=O + chlorine, ClCl = CC(=O)OCC(C)OC(=O)CS(=O)CCl + hydrogen chloride, Cl", "type": "chlorination of a saturated carbon", "delta_h_kj_per_mol": -106}
{"reaction": "CC(=O)OCC(C)OC(=O)CS(C)=O + water, O = CC(=O)OCC(C)O + CS(=O)CC(=O)O", "type": "hydrolysis of the C(=O)-O bond", "delta_h_kj_per_mol": 11}
{"reaction": "CC(=O)OCC(C)OC(=O)CS(C)=O + water, O = acetic acid, CC(=O)O + CC(CO)OC(=O)CS(C)=O", "type": "hydrolysis of the C(=O)-O bond", "delta_h_kj_per_mol": 2}
{"reaction": "CC(=O)OCC(C)OC(=O)CS(C)=O + chlorine, ClCl = CC(=O)OC(Cl)C(C)OC(=O)CS(C)=O + hydrogen chloride, Cl", "type": "chlorination of a saturated carbon", "delta_h_kj_per_mol": -117}
{"reaction": "CC(=O)OCC(C)OC(=O)CS(C)=O + methane, C = CC(C)OC(=O)CS(C)=O + methyl acetate, COC(C)=O", "type": "exchange of groups with methane", "delta_h_kj_per_mol": 23}